Computed geometry and vibrations (gas phase, Å, at the energy minimum)

**COC(=O)[C@@H]1c2c(ncn2C)N(C)[C@]1(F)C(C)C, C12H18FN3O2**

36
C12H18FN3O2
H 2.347 -1.089 -0.687
C 2.159 0.852 0.279
H 2.099 2.528 1.658
H 1.787 0.958 2.414
H 2.772 1.405 -0.438
H -3.613 -0.744 1.115
C 2.372 1.476 1.655
N 0.493 0.520 -1.536
H 1.084 2.176 -2.726
C -0.237 -3.021 1.322
H -4.769 -0.318 -0.154
C -0.275 -0.694 1.435
C -0.899 0.394 -1.618
C -1.500 0.493 -0.408
H 3.423 1.395 1.932
O 0.001 -0.753 2.608
N -2.798 0.091 -0.618
H 3.687 -0.652 0.386
H -0.637 1.382 1.420
F 0.573 2.471 -0.278
H -0.441 -3.780 0.576
H -3.832 -0.404 -2.412
H 2.267 0.853 -2.594
O -0.460 -1.769 0.663
H 2.161 -1.173 1.070
C 0.736 1.063 -0.222
H 0.810 0.637 -3.567
H -4.033 0.957 0.831
C -0.484 0.606 0.674
H 0.793 -3.087 1.666
N -1.744 0.016 -2.607
H -0.903 -3.123 2.175
C -2.891 -0.148 -1.956
C 2.606 -0.606 0.253
C 1.208 1.092 -2.664
C -3.861 -0.006 0.354

Harmonic vibrations (cm^-1): 47, 60, 65, 91, 95, 106, 122, 142, 158, 177, 186, 198, 229, 234, 244, 251, 258, 275, 308, 328, 341, 355, 390, 435, 474, 532, 549, 604, 619, 627, 713, 733, 755, 768, 794, 823, 839, 902, 918, 936, 949, 982, 1029, 1047, 1069, 1082, 1102, 1154, 1158, 1160, 1182, 1185, 1203, 1219, 1220, 1245, 1251, 1277, 1291, 1314, 1327, 1355, 1364, 1391, 1407, 1426, 1443, 1456, 1461, 1477, 1488, 1494, 1496, 1497, 1503, 1505, 1510, 1516, 1522, 1528, 1530, 1557, 1639, 1781, 3028, 3038, 3045, 3047, 3048, 3061, 3109, 3111, 3117, 3118, 3121, 3135, 3139, 3142, 3145, 3150, 3180, 3252
Zero-point energy: 187.9 kcal/mol
Entropy at 298.15 K (vibrations below 60 cm^-1 counted as 60): 577.4 J/(mol K)
Rotational constants (GHz): 0.558, 0.435, 0.325

**c1coc(OC[C@@H]2CCCOC2)c1, C10H14O3**

27
C10H14O3
C 1.203 -0.742 -1.349
C -0.952 0.658 -1.359
H 0.650 -1.527 -1.864
H 0.775 -1.402 2.793
H -1.437 -0.221 -1.779
C 0.733 1.870 0.608
H -2.399 -3.200 0.448
C 0.556 0.616 -1.595
H 2.315 1.645 -0.859
C 0.349 -1.645 0.678
H 0.998 2.698 -1.352
H 1.093 2.795 1.062
H 1.109 1.038 1.200
O -1.296 0.688 0.010
O -0.634 -2.220 -0.044
H -1.187 2.740 0.139
C 0.138 -1.771 2.010
C -1.533 -2.723 0.866
C 1.230 1.763 -0.833
H -1.359 1.551 -1.854
O 1.381 -1.098 0.027
H 2.219 -0.722 -1.739
H -1.160 1.829 1.661
H -1.609 -2.768 3.029
H 0.703 0.783 -2.668
C -0.784 1.849 0.641
C -1.103 -2.483 2.124

Harmonic vibrations (cm^-1): 41, 69, 76, 123, 192, 221, 254, 306, 360, 403, 420, 461, 492, 546, 605, 645, 668, 708, 756, 761, 768, 864, 868, 874, 892, 894, 934, 968, 982, 989, 1022, 1052, 1062, 1074, 1100, 1113, 1164, 1172, 1177, 1227, 1244, 1260, 1278, 1291, 1320, 1338, 1364, 1374, 1386, 1394, 1399, 1411, 1427, 1444, 1485, 1493, 1495, 1507, 1513, 1568, 1660, 2966, 2969, 3008, 3026, 3051, 3064, 3074, 3098, 3107, 3117, 3118, 3260, 3280, 3302
Zero-point energy: 145.0 kcal/mol
Entropy at 298.15 K (vibrations below 60 cm^-1 counted as 60): 437.0 J/(mol K)
Rotational constants (GHz): 1.407, 0.674, 0.621

**C=CO[C@@H](/C=C/c1ccc(F)cc1)C(=C)C, C14H15FO**

31
C14H15FO
C -0.879 -0.976 -2.130
O -0.377 1.374 -1.715
C 0.710 1.328 3.108
F 1.667 -0.400 6.125
H -0.447 2.007 -5.007
C -0.482 -2.035 -2.835
H 0.946 -1.844 1.951
C 1.043 1.112 4.440
H 0.042 0.379 -4.274
H -0.095 1.549 0.597
H -1.174 -2.817 -3.115
H 0.979 -1.223 -0.116
C 0.685 0.281 2.182
C 0.337 0.574 0.787
C 1.321 -1.244 3.961
H -0.877 2.954 -2.836
C 0.987 -1.009 2.635
H 0.469 2.329 2.777
C 0.136 0.051 -1.667
H -2.338 -0.609 -0.608
H 0.549 -2.146 -3.149
C -0.286 1.395 -4.134
C 0.529 -0.246 -0.250
H 1.024 -0.011 -2.307
H 1.549 -2.237 4.319
C -0.524 1.937 -2.939
H -2.917 -1.603 -1.958
H -2.699 0.142 -2.153
H 1.067 1.918 5.158
C 1.347 -0.175 4.840
C -2.291 -0.756 -1.687

Harmonic vibrations (cm^-1): 19, 40, 54, 69, 82, 113, 153, 175, 190, 198, 224, 243, 290, 366, 375, 384, 421, 429, 478, 508, 533, 541, 621, 646, 661, 714, 717, 746, 799, 804, 827, 840, 849, 870, 880, 917, 957, 959, 975, 990, 998, 999, 1016, 1033, 1037, 1072, 1107, 1117, 1178, 1225, 1240, 1269, 1290, 1301, 1316, 1322, 1330, 1347, 1356, 1371, 1413, 1444, 1448, 1453, 1484, 1499, 1552, 1637, 1656, 1678, 1702, 1710, 3009, 3037, 3102, 3133, 3137, 3165, 3179, 3182, 3183, 3192, 3204, 3215, 3216, 3228, 3280
Zero-point energy: 158.3 kcal/mol
Entropy at 298.15 K (vibrations below 60 cm^-1 counted as 60): 529.9 J/(mol K)
Rotational constants (GHz): 1.378, 0.200, 0.184